## Computed conformers (isolated molecules, atoms numbered as in the SMILES, hydrogens last, ±0.004 eV)

### C=CCNS(=O)(=O)c1cccc(S(C)(=O)=O)c1

conformer,shape,energy above the lowest (eV)
1,C1-C2-C3-N4 -9°; C2-C3-N4-S5 164°; C3-N4-S5-O6 -50°; N4-S5-C8-C9 94°; C11-C12-S13-C14 98°,0.000
2,C1-C2-C3-N4 116°; C2-C3-N4-S5 98°; C3-N4-S5-O6 -178°; N4-S5-C8-C9 -84°; C11-C12-S13-C14 -97°,0.002
3,C1-C2-C3-N4 -10°; C2-C3-N4-S5 165°; C3-N4-S5-O6 -51°; N4-S5-C8-C9 -98°; C11-C12-S13-C14 -96°,0.010
4,C1-C2-C3-N4 8°; C2-C3-N4-S5 -169°; C3-N4-S5-O6 -163°; N4-S5-C8-C9 81°; C11-C12-S13-C14 97°,0.043
5,C1-C2-C3-N4 -10°; C2-C3-N4-S5 159°; C3-N4-S5-O6 31°; N4-S5-C8-C9 121°; C11-C12-S13-C14 94°,0.044

### C=CCCC(=O)N=[N+]=[N-]

conformer,shape,energy above the lowest (eV)
1,C1-C2-C3-C4 -116°; C2-C3-C4-C5 -67°; C3-C4-C5-O6 -12°; C4-C5-N7-N8 179°,0.000
2,C1-C2-C3-C4 117°; C2-C3-C4-C5 179°; C3-C4-C5-O6 -3°; C4-C5-N7-N8 -180°,0.006
3,C1-C2-C3-C4 0°; C2-C3-C4-C5 180°; C3-C4-C5-O6 0°; C4-C5-N7-N8 180°,0.009
4,C1-C2-C3-C4 -116°; C2-C3-C4-C5 60°; C3-C4-C5-O6 -121°; C4-C5-N7-N8 -178°,0.014
5,C1-C2-C3-C4 2°; C2-C3-C4-C5 71°; C3-C4-C5-O6 35°; C4-C5-N7-N8 -178°,0.016